Bonds broken and formed (computed, gas phase, 298.15 K, bond dissociation enthalpies in kJ/mol, ±2 kJ/mol)

CCc1nc(F)c[nH]1 + F → CCF + Fc1c[nH]cn1; broken C-C in CCc1nc(F)c[nH]1 460, F-H in F 570; formed C-F in CCF 473, C-H in Fc1c[nH]cn1 493; ΔH 1030 - 966 = 64 kJ/mol